Distorted molecules: calculated positions (Å) and forces (eV/Å, ±0.009); atoms in the order of the SMILES, hydrogens last

N#C/C=C/C=C/C=C\CO

Energy above the relaxed shape: 8.957 eV

atom x y z Fx Fy Fz
N1 3.318 -3.794 -3.006 -0.761 -0.642 0.266
C2 2.294 -3.381 -2.621 1.345 1.868 0.025
C3 1.378 -2.345 -2.320 -2.879 -6.629 -12.128
C4 0.936 -1.602 -1.492 5.732 4.013 11.714
C5 -0.034 -0.800 -1.107 -7.889 6.054 0.933
C6 -0.380 0.099 -0.041 12.791 -7.079 1.258
C7 -1.377 0.773 0.359 -8.396 5.075 -0.126
C8 -1.624 1.666 1.385 16.360 -11.449 -0.120
C9 -0.726 1.582 2.588 3.782 2.977 -0.601
O10 0.071 3.124 2.833 -2.288 -2.893 2.013
H11 0.277 -2.206 -3.286 3.003 -1.126 1.553
H12 1.885 -1.583 -0.660 -2.272 0.215 -0.819
H13 -0.900 -0.590 -1.756 0.246 -1.099 -0.965
H14 0.527 0.050 0.812 -1.954 0.276 -2.079
H15 -2.208 0.729 -0.362 -0.088 0.291 0.080
H16 -2.320 2.128 1.476 -14.879 9.507 1.388
H17 -1.068 1.254 3.562 -0.731 0.762 0.005
H18 0.274 1.106 2.491 -1.230 -0.327 -0.598
H19 0.261 3.477 1.992 0.105 0.203 -1.798

Bond to hydrogen, length, relaxed length, force on H away from its neighbour:
C3–H11 1.471 1.081 -3.373
C4–H12 1.262 1.083 -2.245
C5–H13 1.102 1.085 0.166
C6–H14 1.246 1.083 -2.856
C7–H15 1.101 1.084 0.002
C8–H16 0.840 1.083 17.701
C9–H17 1.083 1.089 0.005
C9–H18 1.112 1.091 -0.914
O10–H19 0.932 0.959 1.721

CC(=O)/C=C\C=C\Oc1ccccc1

Energy above the relaxed shape: 0.703 eV

atom x y z Fx Fy Fz
C1 0.126 0.821 -4.376 -0.014 0.012 -0.018
C2 -0.077 0.727 -2.884 0.010 -0.007 0.018
O3 0.530 -0.093 -2.217 -0.008 0.007 -0.010
C4 -1.045 1.687 -2.317 -0.001 0.005 -0.006
C5 -1.395 1.783 -1.016 0.013 -0.013 0.025
C6 -0.915 0.982 0.083 -0.021 0.032 -0.030
C7 -1.385 1.236 1.316 0.009 -0.055 0.046
O8 -1.061 0.595 2.463 -0.417 -0.020 -0.026
C9 -0.112 -0.417 2.371 1.911 1.846 0.041
C10 1.271 0.035 2.368 -3.119 -11.092 -0.274
C11 2.174 -1.115 2.321 -0.510 2.479 0.085
C12 1.760 -2.443 2.289 -0.229 0.364 0.015
C13 0.404 -2.749 2.299 0.006 -0.041 -0.010
C14 -0.543 -1.732 2.337 0.352 0.172 0.004
H15 0.860 0.088 -4.695 0.010 -0.005 0.002
H16 -0.819 0.646 -4.891 0.005 0.005 0.003
H17 0.460 1.824 -4.645 -0.002 -0.013 0.001
H18 -1.505 2.369 -3.020 0.001 -0.002 0.000
H19 -2.121 2.548 -0.759 -0.006 0.002 -0.004
H20 -0.195 0.203 -0.107 0.009 -0.022 -0.005
H21 -2.107 2.016 1.511 -0.022 0.030 0.000
H22 1.533 0.947 2.389 1.843 6.369 0.148
H23 3.227 -0.875 2.314 0.137 -0.195 -0.007
H24 2.493 -3.237 2.255 0.013 0.081 0.001
H25 0.081 -3.780 2.273 -0.006 -0.013 0.002
H26 -1.603 -1.945 2.344 0.032 0.076 -0.001

Bond to hydrogen, length, relaxed length, force on H away from its neighbour:
C1–H15 1.085 1.085 0.010
C1–H16 1.090 1.090 -0.007
C1–H17 1.091 1.091 -0.013
C4–H18 1.082 1.082 -0.002
C5–H19 1.086 1.086 0.004
C6–H20 1.078 1.078 0.023
C7–H21 1.081 1.081 0.036
C10–H22 0.949 1.079 6.632
C11–H23 1.080 1.080 0.090
C12–H24 1.081 1.081 -0.051
C13–H25 1.081 1.081 0.014
C14–H26 1.081 1.081 -0.046

NC(=O)C[C@@H](Cl)c1cccs1

Energy above the relaxed shape: 1.018 eV

atom x y z Fx Fy Fz
N1 1.968 -1.533 0.278 -3.963 -1.783 1.814
C2 1.227 -1.345 -0.834 -1.374 -0.656 0.222
O3 1.602 -0.912 -1.879 1.798 1.096 -1.700
C4 -0.219 -1.771 -0.817 -1.228 1.460 2.422
C5 -1.119 -0.455 -1.045 1.362 -1.494 -0.622
Cl6 -2.849 -1.004 -1.113 0.586 0.401 0.098
C7 -0.806 0.569 -0.018 -2.601 -2.757 0.255
C8 -0.248 1.745 -0.240 1.410 0.218 -2.909
C9 -0.029 2.429 0.895 0.993 3.617 4.247
C10 -0.534 1.866 2.027 -1.112 -0.964 1.649
S11 -1.299 0.315 1.649 1.047 1.349 -0.629
H12 2.816 -1.170 0.429 3.816 1.758 -0.243
H13 1.494 -1.674 1.186 0.130 -0.041 -1.281
H14 -0.479 -2.090 0.240 -0.078 -0.367 -1.438
H15 -0.404 -2.470 -1.620 -0.104 -0.322 0.206
H16 -0.833 -0.055 -2.031 -0.416 -0.173 0.363
H17 0.155 2.062 -1.198 -0.309 -0.183 0.036
H18 0.478 3.404 1.065 -0.381 -0.757 -0.801
H19 -0.630 2.241 3.091 0.424 -0.397 -1.688

Bond to hydrogen, length, relaxed length, force on H away from its neighbour:
N1–H12 0.935 1.004 4.105
N1–H13 1.034 1.002 -1.179
C4–H14 1.134 1.089 -1.219
C4–H15 1.081 1.088 0.073
C5–H16 1.102 1.087 -0.496
C8–H17 1.087 1.079 -0.200
C9–H18 1.112 1.078 -0.960
C10–H19 1.132 1.077 -1.754

COCCC(=O)/C=C(\O)C(=O)O

Energy above the relaxed shape: 5.946 eV

atom x y z Fx Fy Fz
C1 0.401 -1.363 -3.193 4.834 -8.823 -6.541
O2 -0.043 -0.677 -2.279 -0.985 9.380 6.285
C3 0.841 0.657 -2.151 2.606 -1.641 0.595
C4 0.387 1.442 -0.933 -9.057 -8.759 -2.452
C5 0.311 0.547 0.347 11.922 0.499 -5.949
O6 1.551 0.050 0.601 -3.969 0.895 -0.045
C7 -0.644 0.470 1.167 -10.033 1.689 6.260
C8 -0.605 -0.121 2.427 -4.529 2.605 -3.528
O9 0.380 -0.825 2.649 -2.321 -5.277 8.183
C10 -1.839 -0.178 3.403 -2.606 3.563 -7.519
O11 -2.953 0.268 3.022 3.457 -1.185 1.756
O12 -1.562 -0.809 4.412 1.382 -3.225 5.205
H13 -0.219 -2.331 -3.194 0.432 1.275 -0.804
H14 1.464 -1.903 -2.989 -1.404 1.250 -0.059
H15 0.598 -0.974 -4.247 -0.921 0.067 1.036
H16 1.988 0.314 -1.824 -2.880 0.337 -1.434
H17 0.871 1.289 -3.140 -0.373 -1.560 1.790
H18 -0.718 1.721 -1.256 1.753 -0.286 1.012
H19 0.801 2.247 -0.770 4.795 7.820 1.611
H20 -1.629 1.056 1.021 1.759 -1.021 -0.102
H21 1.036 -0.556 2.160 6.912 1.982 -5.457
H22 -0.648 -1.182 4.362 -0.774 0.412 0.159

Bond to hydrogen, length, relaxed length, force on H away from its neighbour:
C1–H13 1.150 1.086 -1.306
C1–H14 1.210 1.093 -1.802
C1–H15 1.141 1.093 -1.094
C3–H16 1.241 1.095 -3.133
C3–H17 1.174 1.094 -2.357
C4–H18 1.185 1.088 -1.979
C4–H19 0.920 1.092 9.288
C7–H20 1.155 1.076 -2.005
O9–H21 0.861 0.998 8.982
O12–H22 0.988 0.968 -0.879

OB(O)/C=C/C=C/C=C/c1ccco1

Energy above the relaxed shape: 0.357 eV

atom x y z Fx Fy Fz
O1 -3.916 4.886 -1.124 -0.002 0.000 0.004
B2 -2.759 4.418 -0.561 0.003 0.001 0.007
O3 -1.877 5.208 0.129 -0.003 -0.008 -0.006
C4 -2.438 2.911 -0.717 -0.001 0.001 -0.004
C5 -1.324 2.348 -0.207 -0.014 -0.004 -0.003
C6 -0.987 0.949 -0.332 0.052 -0.068 0.010
C7 0.139 0.411 0.183 0.108 0.001 0.067
C8 0.489 -0.982 0.062 -2.629 0.269 -1.422
C9 1.550 -1.568 0.526 4.591 2.919 3.260
C10 2.007 -2.884 0.479 -0.367 -1.455 -0.539
C11 3.102 -3.558 0.937 0.094 0.160 0.091
C12 2.942 -4.918 0.534 -0.049 0.034 -0.018
C13 1.764 -4.971 -0.137 -0.064 0.049 -0.024
O14 1.180 -3.745 -0.181 0.073 -0.614 -0.102
H15 -4.081 5.821 -1.001 0.004 -0.002 -0.003
H16 -2.122 6.130 0.194 -0.001 0.010 0.002
H17 -3.131 2.276 -1.258 0.009 -0.003 0.004
H18 -0.621 2.971 0.337 0.008 0.014 0.006
H19 -1.682 0.312 -0.870 0.004 0.005 0.002
H20 0.830 1.052 0.721 0.024 0.012 0.015
H21 -0.197 -1.628 -0.474 -0.298 0.160 -0.130
H22 2.310 -0.866 1.116 -1.536 -1.458 -1.204
H23 3.918 -3.129 1.492 -0.021 -0.007 -0.015
H24 3.607 -5.743 0.716 0.013 0.010 0.009
H25 1.227 -5.765 -0.619 -0.001 -0.025 -0.007

Bond to hydrogen, length, relaxed length, force on H away from its neighbour:
O1–H15 0.957 0.957 -0.003
O3–H16 0.956 0.956 0.010
C4–H17 1.085 1.085 -0.006
C5–H18 1.085 1.085 0.016
C6–H19 1.085 1.085 -0.006
C7–H20 1.085 1.085 0.030
C8–H21 1.084 1.084 0.158
C9–H22 1.191 1.083 -2.436
C11–H23 1.076 1.076 -0.026
C12–H24 1.075 1.075 0.002
C13–H25 1.073 1.073 0.022

O=[N+]([O-])C/N=C/c1ccccc1

Energy above the relaxed shape: 1.826 eV

atom x y z Fx Fy Fz
O1 -2.343 -4.299 0.894 0.104 -0.388 -0.204
N2 -1.715 -3.269 0.992 -1.307 1.864 1.595
O3 -1.895 -2.413 1.913 0.726 -1.694 -1.980
C4 -0.652 -2.973 -0.020 1.953 2.570 4.856
N5 -0.696 -1.534 -0.334 -3.099 -4.140 -1.081
C6 0.241 -0.939 0.128 6.497 5.359 2.824
C7 0.479 0.579 -0.062 -5.089 -1.916 -3.642
C8 -0.594 1.207 -0.945 3.573 1.348 2.794
C9 -0.396 2.599 -1.105 -0.722 -0.969 0.156
C10 0.697 3.301 -0.541 -1.390 0.028 -1.092
C11 1.628 2.595 0.156 -1.294 0.532 -1.133
C12 1.562 1.264 0.362 -2.069 -0.815 -0.551
H13 -0.754 -3.479 -0.864 -0.880 -2.630 -3.276
H14 0.280 -3.339 0.608 -1.343 0.937 -1.539
H15 1.129 -1.324 0.752 -1.357 -0.360 -0.701
H16 -1.464 0.652 -1.255 0.126 0.020 -0.122
H17 -1.163 3.165 -1.595 -0.165 0.207 -0.390
H18 0.767 4.394 -0.706 0.056 -0.916 0.258
H19 2.400 3.107 0.505 3.354 2.048 1.611
H20 2.211 0.712 0.913 2.326 -1.086 1.617

Bond to hydrogen, length, relaxed length, force on H away from its neighbour:
C4–H13 0.989 1.084 4.231
C4–H14 1.182 1.094 -2.167
C6–H15 1.152 1.095 -1.306
C8–H16 1.078 1.080 -0.077
C9–H17 1.072 1.080 0.406
C10–H18 1.108 1.080 -0.939
C11–H19 0.990 1.080 4.243
C12–H20 1.015 1.081 2.957

CC(C)(C)/C=C\[C@@H]1CO1

Energy above the relaxed shape: 3.500 eV

atom x y z Fx Fy Fz
C1 0.319 1.350 0.725 1.365 -0.030 2.919
C2 -0.650 0.910 -0.274 0.404 1.751 -3.344
C3 -0.234 1.719 -1.618 -0.603 -12.659 -3.518
C4 -2.105 1.439 -0.078 4.190 -1.348 7.354
C5 -0.563 -0.583 -0.571 -2.102 -0.323 -2.193
C6 0.126 -1.684 -0.175 -2.292 -0.409 -0.234
C7 1.065 -1.774 0.930 1.766 6.592 0.398
C8 2.165 -2.674 0.903 -2.000 -2.647 -2.991
O9 1.004 -2.813 1.724 -0.495 -3.742 2.448
H10 1.343 1.112 0.388 -0.414 -0.360 0.474
H11 0.098 0.968 1.774 0.469 -0.181 -1.311
H12 0.397 2.399 0.945 -0.542 0.917 -0.533
H13 -0.936 1.408 -2.598 1.371 0.808 2.718
H14 0.756 1.359 -2.007 -0.572 0.311 0.592
H15 -0.206 2.628 -1.565 -0.050 10.042 1.165
H16 -2.642 1.049 -0.796 -3.219 -1.092 -3.662
H17 -2.067 2.509 0.189 -0.439 -0.610 -0.667
H18 -2.307 0.812 0.920 -0.640 1.637 -1.753
H19 -1.323 -0.747 -1.431 1.205 -0.245 1.425
H20 -0.286 -2.748 -0.482 1.103 2.291 0.185
H21 1.484 -0.848 1.524 -1.811 -1.032 -1.480
H22 3.030 -2.509 1.409 2.347 0.408 1.025
H23 2.063 -3.297 -0.011 0.961 -0.082 0.982

Bond to hydrogen, length, relaxed length, force on H away from its neighbour:
C1–H10 1.104 1.089 -0.451
C1–H11 1.138 1.089 -1.239
C1–H12 1.075 1.091 0.747
C3–H13 1.245 1.090 -3.114
C3–H14 1.123 1.089 -0.809
C3–H15 0.911 1.092 10.086
C4–H16 0.978 1.091 4.893
C4–H17 1.103 1.091 -0.768
C4–H18 1.196 1.090 -2.213
C5–H19 1.159 1.087 -1.812
C6–H20 1.182 1.085 -2.496
C7–H21 1.177 1.078 -2.203
C8–H22 1.016 1.082 2.576
C8–H23 1.111 1.084 -0.850

C=C/C=C/ON=O

Energy above the relaxed shape: 3.495 eV

atom x y z Fx Fy Fz
C1 0.023 -1.819 -1.867 -0.726 -2.313 -1.181
C2 -0.326 -0.836 -1.081 -3.937 0.758 -4.298
C3 0.355 -0.400 -0.043 -3.538 7.548 5.335
C4 -0.253 0.758 0.682 5.962 -4.800 -0.689
O5 0.570 1.228 1.770 -4.743 1.234 -2.635
N6 -0.192 2.471 2.161 8.875 -1.543 6.688
O7 0.710 2.742 3.207 -5.783 0.869 -4.491
H8 -0.610 -2.220 -2.653 0.229 0.434 -0.056
H9 0.755 -2.469 -1.499 1.420 -0.884 0.053
H10 -1.202 -0.245 -1.418 0.504 -0.262 0.422
H11 1.096 -0.895 0.408 2.979 -1.640 1.515
H12 -0.984 1.437 0.385 -1.240 0.596 -0.664

Bond to hydrogen, length, relaxed length, force on H away from its neighbour:
C1–H8 1.086 1.080 -0.253
C1–H9 1.046 1.081 1.562
C2–H10 1.109 1.085 -0.666
C3–H11 0.999 1.082 3.707
C4–H12 1.041 1.082 1.449